Computed geometry and vibrations (isolated molecules, Å, at the energy minimum)

CC[C@@]1(C(N)=O)CCC[C@@H]([N+](=O)[O-])C1, C9H16N2O3

Frequencies (harmonic, cm-1): 23, 50, 84, 86, 128, 153, 184, 207, 239, 250, 277, 307, 316, 343, 355, 393, 449, 500, 520, 533, 561, 576, 697, 741, 754, 761, 794, 834, 869, 900, 934, 944, 957, 976, 1017, 1053, 1081, 1087, 1100, 1124, 1142, 1151, 1200, 1223, 1258, 1281, 1304, 1309, 1320, 1348, 1364, 1377, 1384, 1388, 1392, 1410, 1418, 1428, 1482, 1488, 1498, 1500, 1508, 1512, 1515, 1607, 1626, 1753, 3021, 3026, 3034, 3045, 3045, 3056, 3064, 3076, 3090, 3100, 3118, 3120, 3130, 3152, 3607, 3745
Zero-point energy: 161.2 kcal/mol
Entropy at 298.15 K (vibrations below 60 cm^-1 counted as 60): 493.1 J/(mol K)
Rotational constants (GHz): 1.062, 0.482, 0.450

30
CC[C@@]1(C(N)=O)CCC[C@@H]([N+](=O)[O-])C1
C -0.583 2.710 1.220
C 0.596 1.851 0.783
C 0.222 0.584 -0.008
C -0.634 0.987 -1.214
N -0.013 1.753 -2.152
O -1.797 0.652 -1.342
C 1.508 -0.120 -0.465
C 1.228 -1.448 -1.156
C 0.470 -2.386 -0.224
C -0.820 -1.719 0.230
N -1.494 -2.631 1.219
O -2.519 -3.190 0.865
O -0.959 -2.775 2.310
C -0.577 -0.369 0.889
H -1.236 2.175 1.907
H -1.185 3.024 0.367
H -0.230 3.606 1.728
H 1.281 2.454 0.180
H 1.167 1.531 1.658
H -0.582 2.124 -2.891
H 0.889 2.156 -1.993
H 2.090 0.535 -1.116
H 2.120 -0.299 0.425
H 2.165 -1.914 -1.462
H 0.646 -1.276 -2.066
H 0.243 -3.330 -0.719
H 1.078 -2.604 0.656
H -1.529 -1.628 -0.586
H -1.536 0.075 1.151
H -0.008 -0.530 1.807

CC[C@@]1(C(N)=O)OCCC[C@H]1N, C8H16N2O2

Frequencies (harmonic, cm-1): 56, 87, 111, 176, 193, 202, 231, 286, 292, 310, 325, 348, 372, 383, 433, 460, 489, 542, 588, 605, 642, 690, 761, 782, 862, 882, 913, 924, 950, 976, 1000, 1042, 1070, 1091, 1105, 1112, 1130, 1156, 1171, 1205, 1224, 1244, 1303, 1308, 1313, 1338, 1371, 1383, 1394, 1409, 1415, 1418, 1432, 1483, 1486, 1500, 1507, 1511, 1521, 1598, 1646, 1749, 2940, 3016, 3037, 3041, 3042, 3070, 3081, 3094, 3107, 3110, 3120, 3136, 3490, 3582, 3606, 3751
Zero-point energy: 155.4 kcal/mol
Entropy at 298.15 K (vibrations below 60 cm^-1 counted as 60): 449.2 J/(mol K)
Rotational constants (GHz): 1.211, 0.866, 0.745

28
CC[C@@]1(C(N)=O)OCCC[C@H]1N
C 0.752 2.414 0.833
C 0.285 1.511 -0.300
C 0.467 0.026 0.020
C 1.968 -0.265 0.125
N 2.380 -0.808 1.286
O 2.719 -0.029 -0.809
O -0.094 -0.324 1.288
C -1.511 -0.246 1.358
C -2.152 -1.205 0.378
C -1.642 -0.905 -1.023
C -0.118 -0.909 -1.066
N 0.325 -0.496 -2.390
H 0.624 3.460 0.560
H 0.192 2.229 1.748
H 1.808 2.254 1.050
H -0.760 1.708 -0.537
H 0.848 1.712 -1.208
H 3.356 -1.008 1.400
H 1.721 -0.951 2.027
H -1.841 0.779 1.163
H -1.761 -0.492 2.388
H -1.894 -2.227 0.663
H -3.238 -1.111 0.427
H -1.999 0.070 -1.359
H -2.013 -1.641 -1.739
H 0.219 -1.921 -0.792
H 0.024 -1.175 -3.076
H 1.337 -0.450 -2.416

CC[C@@]1([C@@H](O)c2cc[nH]c2)CCOC1, C11H17NO2

Frequencies (harmonic, cm-1): 45, 64, 76, 103, 144, 200, 214, 214, 246, 287, 306, 314, 339, 366, 408, 469, 487, 558, 613, 640, 650, 691, 714, 766, 778, 793, 809, 860, 872, 905, 923, 960, 970, 990, 1008, 1024, 1057, 1067, 1072, 1090, 1092, 1115, 1147, 1160, 1192, 1198, 1240, 1252, 1274, 1276, 1296, 1303, 1328, 1342, 1366, 1370, 1382, 1400, 1412, 1422, 1434, 1479, 1485, 1499, 1507, 1509, 1515, 1524, 1525, 1606, 3010, 3016, 3030, 3033, 3040, 3062, 3074, 3111, 3112, 3114, 3116, 3126, 3246, 3270, 3275, 3694, 3833
Zero-point energy: 170.0 kcal/mol
Entropy at 298.15 K (vibrations below 60 cm^-1 counted as 60): 478.3 J/(mol K)
Rotational constants (GHz): 1.150, 0.505, 0.436

31
CC[C@@]1([C@@H](O)c2cc[nH]c2)CCOC1
C 0.894 2.133 -1.420
C 0.428 0.686 -1.523
C -0.668 0.272 -0.534
C -0.189 0.403 0.920
O -1.311 0.095 1.750
C 0.977 -0.479 1.255
C 2.361 -0.191 1.067
C 3.074 -1.282 1.496
N 2.180 -2.216 1.942
C 0.904 -1.740 1.802
C -1.965 1.088 -0.769
C -3.020 0.018 -1.023
O -2.305 -1.050 -1.627
C -1.126 -1.168 -0.847
H 1.410 2.331 -0.481
H 0.056 2.828 -1.486
H 1.584 2.371 -2.228
H 1.284 0.018 -1.404
H 0.029 0.506 -2.524
H 0.101 1.446 1.084
H -1.003 0.112 2.659
H 2.783 0.714 0.663
H 4.133 -1.465 1.524
H 2.421 -3.111 2.320
H 0.052 -2.324 2.099
H -1.856 1.713 -1.655
H -2.216 1.723 0.078
H -3.465 -0.315 -0.080
H -3.808 0.324 -1.708
H -1.347 -1.710 0.077
H -0.394 -1.727 -1.426

CC[C@@]1([C@H](O)c2nnc(S)cc2CN)CC[C@@H]([Si](C)(C)C)S1, C15H27N3OS2Si

Frequencies (harmonic, cm-1): 19, 28, 41, 45, 58, 83, 90, 99, 116, 132, 137, 145, 156, 158, 167, 177, 185, 199, 211, 219, 221, 234, 239, 251, 266, 274, 289, 298, 314, 323, 352, 392, 410, 434, 449, 461, 475, 504, 535, 555, 597, 610, 647, 649, 679, 685, 701, 705, 725, 748, 763, 769, 789, 796, 820, 846, 861, 863, 864, 886, 904, 914, 924, 935, 951, 977, 1002, 1020, 1030, 1056, 1066, 1087, 1097, 1112, 1132, 1146, 1162, 1171, 1180, 1212, 1233, 1242, 1260, 1286, 1287, 1289, 1295, 1297, 1311, 1316, 1345, 1347, 1364, 1376, 1410, 1422, 1426, 1429, 1457, 1460, 1461, 1464, 1469, 1471, 1478, 1486, 1493, 1496, 1513, 1516, 1526, 1570, 1636, 1660, 2709, 3004, 3014, 3025, 3026, 3027, 3033, 3034, 3040, 3041, 3060, 3082, 3086, 3107, 3108, 3109, 3109, 3110, 3110, 3111, 3115, 3117, 3127, 3177, 3501, 3590, 3700
Zero-point energy: 254.7 kcal/mol
Entropy at 298.15 K (vibrations below 60 cm^-1 counted as 60): 727.7 J/(mol K)
Rotational constants (GHz): 0.503, 0.102, 0.095

49
CC[C@@]1([C@H](O)c2nnc(S)cc2CN)CC[C@@H]([Si](C)(C)C)S1
C -1.065 0.150 -2.528
C -1.359 -0.404 -1.139
C -0.354 -0.012 -0.050
C -0.152 1.513 0.029
O 0.804 1.871 1.024
C -1.381 2.339 0.337
N -2.420 1.732 0.888
N -3.523 2.416 1.216
C -3.559 3.721 0.993
S -5.021 4.584 1.442
C -2.494 4.430 0.418
C -1.369 3.727 0.070
C -0.204 4.410 -0.590
N -0.182 4.066 -2.014
C -0.695 -0.674 1.290
C -0.054 -2.057 1.319
C 1.406 -1.872 0.905
Si 2.308 -3.443 0.381
C 4.002 -2.982 -0.254
C 1.335 -4.312 -0.953
C 2.464 -4.542 1.886
S 1.324 -0.695 -0.486
H -1.134 1.237 -2.559
H -0.065 -0.135 -2.858
H -1.778 -0.249 -3.248
H -2.345 -0.073 -0.807
H -1.385 -1.494 -1.184
H 0.208 1.845 -0.948
H 1.585 1.337 0.821
H -5.627 3.487 1.910
H -2.563 5.498 0.258
H 0.719 4.054 -0.137
H -0.280 5.485 -0.398
H -0.977 4.478 -2.486
H 0.649 4.441 -2.451
H -0.287 -0.069 2.101
H -1.775 -0.711 1.413
H -0.121 -2.509 2.310
H -0.563 -2.720 0.616
H 1.950 -1.393 1.725
H 4.548 -3.867 -0.586
H 4.595 -2.496 0.523
H 3.929 -2.296 -1.099
H 0.372 -4.669 -0.585
H 1.150 -3.646 -1.796
H 1.889 -5.177 -1.320
H 1.484 -4.831 2.268
H 3.009 -5.456 1.645
H 3.001 -4.037 2.690

CC[C@@]1(/C(OC)=C(\NC)[P@](C)CN)NCCc2[nH]ncc21, C14H26N5OP

Frequencies (harmonic, cm-1): 32, 46, 56, 86, 90, 104, 124, 129, 146, 156, 161, 163, 182, 187, 212, 225, 233, 237, 251, 254, 262, 270, 294, 309, 318, 326, 368, 377, 404, 425, 428, 484, 496, 517, 545, 584, 632, 657, 664, 682, 695, 706, 722, 734, 788, 808, 842, 859, 873, 892, 900, 909, 924, 945, 952, 955, 974, 988, 994, 1043, 1065, 1066, 1100, 1117, 1122, 1126, 1140, 1151, 1172, 1176, 1183, 1196, 1199, 1217, 1224, 1229, 1237, 1281, 1294, 1312, 1314, 1323, 1356, 1362, 1369, 1373, 1384, 1406, 1447, 1453, 1463, 1468, 1470, 1479, 1482, 1490, 1492, 1495, 1498, 1499, 1502, 1508, 1511, 1522, 1534, 1537, 1621, 1650, 1667, 3001, 3021, 3024, 3032, 3034, 3037, 3044, 3054, 3070, 3078, 3094, 3101, 3106, 3112, 3113, 3115, 3130, 3136, 3137, 3145, 3271, 3489, 3515, 3522, 3573, 3678
Zero-point energy: 255.2 kcal/mol
Entropy at 298.15 K (vibrations below 60 cm^-1 counted as 60): 652.2 J/(mol K)
Rotational constants (GHz): 0.410, 0.243, 0.212

47
CC[C@@]1(/C(OC)=C(\NC)[P@](C)CN)NCCc2[nH]ncc21
C 2.443 -0.861 1.812
C 1.909 -1.195 0.428
C 1.225 -0.012 -0.279
C 0.012 0.521 0.506
O -0.057 1.902 0.619
C 0.527 2.398 1.829
C -1.064 -0.154 0.953
N -1.153 -1.576 0.889
C -0.872 -2.246 2.161
P -2.472 0.880 1.575
C -3.735 -0.409 1.932
C -3.126 1.408 -0.079
N -3.172 0.309 -1.046
N 2.197 1.096 -0.382
C 3.162 0.970 -1.465
C 2.520 1.002 -2.858
C 1.369 0.062 -2.807
N 0.738 -0.520 -3.851
N -0.233 -1.374 -3.469
C -0.207 -1.330 -2.141
C 0.776 -0.430 -1.665
H 2.875 -1.747 2.279
H 3.212 -0.093 1.752
H 1.652 -0.489 2.464
H 1.197 -2.017 0.460
H 2.729 -1.526 -0.213
H 0.416 3.478 1.801
H -0.009 1.997 2.689
H 1.582 2.129 1.878
H -2.090 -1.818 0.592
H -1.186 -3.285 2.085
H 0.197 -2.227 2.359
H -1.379 -1.788 3.016
H -4.640 0.117 2.236
H -3.430 -1.042 2.763
H -3.969 -1.018 1.059
H -4.142 1.765 0.100
H -2.529 2.264 -0.405
H -2.245 0.143 -1.420
H -3.757 0.556 -1.833
H 1.674 1.954 -0.502
H 3.886 1.778 -1.365
H 3.707 0.033 -1.344
H 3.241 0.708 -3.624
H 2.187 2.017 -3.091
H 0.914 -0.388 -4.829
H -0.882 -1.942 -1.569

CC[C@@]1(C)[C@@H]([C@H](O)[C@H](C)CC(F)(F)F)[C@H](S)N[C@H]1CO, C13H24F3NO2S

Frequencies (harmonic, cm-1): 27, 34, 42, 57, 83, 106, 130, 135, 148, 152, 169, 179, 189, 207, 239, 242, 250, 264, 278, 284, 299, 306, 324, 332, 345, 346, 373, 416, 419, 447, 504, 518, 536, 542, 555, 567, 606, 630, 648, 706, 798, 807, 829, 841, 863, 880, 888, 896, 913, 949, 962, 976, 1000, 1022, 1026, 1034, 1050, 1063, 1069, 1090, 1097, 1106, 1135, 1137, 1155, 1175, 1182, 1198, 1204, 1212, 1235, 1251, 1264, 1283, 1298, 1300, 1306, 1324, 1337, 1345, 1348, 1366, 1374, 1375, 1390, 1400, 1411, 1414, 1420, 1424, 1438, 1446, 1464, 1479, 1496, 1504, 1507, 1510, 1513, 1520, 1520, 1528, 2699, 2986, 3000, 3028, 3030, 3037, 3044, 3050, 3059, 3069, 3071, 3086, 3099, 3100, 3104, 3113, 3115, 3120, 3128, 3140, 3141, 3526, 3734, 3836
Zero-point energy: 233.4 kcal/mol
Entropy at 298.15 K (vibrations below 60 cm^-1 counted as 60): 639.0 J/(mol K)
Rotational constants (GHz): 0.500, 0.178, 0.163

44
CC[C@@]1(C)[C@@H]([C@H](O)[C@H](C)CC(F)(F)F)[C@H](S)N[C@H]1CO
C 0.897 -0.135 -3.846
C 0.472 -0.533 -2.434
C -0.050 0.636 -1.590
C -1.275 1.254 -2.272
C -0.480 0.292 -0.118
C 0.004 -1.036 0.466
O -0.647 -2.065 -0.274
C -0.259 -1.229 1.972
C 0.501 -2.461 2.463
C -1.760 -1.313 2.247
C -2.123 -1.422 3.704
F -1.867 -2.638 4.213
F -3.432 -1.201 3.886
F -1.465 -0.538 4.465
C 0.031 1.510 0.706
S -1.294 2.204 1.720
N 0.577 2.507 -0.217
C 1.009 1.746 -1.394
C 2.430 1.260 -1.118
O 3.255 2.351 -0.776
H 1.358 -0.983 -4.350
H 0.044 0.175 -4.448
H 1.619 0.681 -3.850
H 1.316 -1.006 -1.928
H -0.303 -1.294 -2.496
H -2.038 0.490 -2.429
H -1.022 1.691 -3.236
H -1.719 2.036 -1.654
H -1.573 0.259 -0.096
H 1.089 -1.107 0.321
H -0.237 -2.903 -0.049
H 0.134 -0.360 2.502
H 1.549 -2.401 2.166
H 0.466 -2.548 3.546
H 0.078 -3.382 2.057
H -2.200 -2.170 1.740
H -2.262 -0.418 1.886
H 0.833 1.191 1.373
H -0.531 3.066 2.402
H -0.161 3.153 -0.470
H 1.048 2.421 -2.250
H 2.861 0.790 -1.999
H 2.426 0.514 -0.314
H 2.700 2.916 -0.224